Computed bond dissociation enthalpy by substituent (isolated molecules, 298.15 K, ±0.02 eV)

substituent,molecule,product,bond dissociation enthalpy (eV)
vinyl,C=CN1CCCC1=O,C=CN1C[CH]CC1=O + [H],4.246
methyl,CN1CCCC1=O,CN1C[CH]CC1=O + [H],4.249
ethyl,CCN1CCCC1=O,CCN1C[CH]CC1=O + [H],4.251
isopropyl,CC(C)N1CCCC1=O,CC(C)N1C[CH]CC1=O + [H],4.252
carbamoyl,NC(=O)N1CCCC1=O,NC(=O)N1C[CH]CC1=O + [H],4.257
acetyl,CC(=O)N1CCCC1=O,CC(=O)N1C[CH]CC1=O + [H],4.258
phenyl,O=C1CCCN1c1ccccc1,O=C1C[CH]CN1c1ccccc1 + [H],4.261
methoxycarbonyl,COC(=O)N1CCCC1=O,COC(=O)N1C[CH]CC1=O + [H],4.262
mercapto,O=C1CCCN1S,O=C1C[CH]CN1S + [H],4.267
cyano,N#CN1CCCC1=O,N#CN1C[CH]CC1=O + [H],4.273
amino,NN1CCCC1=O,NN1C[CH]CC1=O + [H],4.274
trifluoromethyl,O=C1CCCN1C(F)(F)F,O=C1C[CH]CN1C(F)(F)F + [H],4.278
methylsulfonyl,CS(=O)(=O)N1CCCC1=O,CS(=O)(=O)N1C[CH]CC1=O + [H],4.279
acetamido,CC(=O)NN1CCCC1=O,CC(=O)NN1C[CH]CC1=O + [H],4.284
bromo,O=C1CCCN1Br,O=C1C[CH]CN1Br + [H],4.288
methoxy,CON1CCCC1=O,CON1C[CH]CC1=O + [H],4.289
chloro,O=C1CCCN1Cl,O=C1C[CH]CN1Cl + [H],4.291
nitro,O=C1CCCN1[N+](=O)[O-],O=C1C[CH]CN1[N+](=O)[O-] + [H],4.293
hydroxy,O=C1CCCN1O,O=C1C[CH]CN1O + [H],4.297
acetoxy,CC(=O)ON1CCCC1=O,CC(=O)ON1C[CH]CC1=O + [H],4.297